**Calculated reaction energies (isolated molecules, 298.15 K, machine-learned potential, ±1 kcal/mol)**

reaction: type | ΔH (kcal/mol)
CP(C)c1cccc(C#CC(=O)O)c1 + water, O = CP(C)c1cccc(C#CC=O)c1 + hydrogen peroxide, OO: reverse of the oxidation of the C(=O)-H group with hydrogen peroxide | 86.0
CP(C)c1cccc(C#CC(O)O)c1 = CP(C)c1cccc(C#CC=O)c1 + water, O: reverse of the hydration of the carbonyl group | 4.8
CP(CCl)c1cccc(C#CC=O)c1 + hydrogen chloride, Cl = CP(C)c1cccc(C#CC=O)c1 + chlorine, ClCl: reverse of the chlorination of a saturated carbon | 26.8
C#Cc1cccc(P(C)C)c1 + acetaldehyde, CC=O = CP(C)c1cccc(C#CC=O)c1 + methane, C: reverse of the exchange of groups with methane | -2.5
CN=CC#Cc1cccc(P(C)C)c1 + water, O = CP(C)c1cccc(C#CC=O)c1 + methylamine, CN: reverse of the imine formation with methylamine | 7.1
COC(O)C#Cc1cccc(P(C)C)c1 = CP(C)c1cccc(C#CC=O)c1 + methanol, CO: reverse of the addition of methanol to the carbonyl group | 9.6
CP(C)c1ccc([N+](=O)[O-])c(C#CC=O)c1 + water, O = CP(C)c1cccc(C#CC=O)c1 + nitric acid, O[N+](=O)[O-]: reverse of the nitration of the aromatic ring with nitric acid | 25.2
CP(C)c1cccc(C#CC=O)c1[N+](=O)[O-] + water, O = CP(C)c1cccc(C#CC=O)c1 + nitric acid, O[N+](=O)[O-]: reverse of the nitration of the aromatic ring with nitric acid | 24.0
CP(C)c1cccc(C(=O)C2CNc3cnccc32)c1 + hydrogen, [H][H] = CP(C)c1cccc(C(O)C2CNc3cnccc32)c1: reverse of the loss of hydrogen from the alcohol | -15.0
CP(C)c1cccc(C(O)C2c3ccncc3NC2Cl)c1 + hydrogen chloride, Cl = CP(C)c1cccc(C(O)C2CNc3cnccc32)c1 + chlorine, ClCl: reverse of the chlorination of a saturated carbon | 32.3
CP(C)c1cccc(C(O)C2CNc3cnccc32)c1Cl + hydrogen chloride, Cl = CP(C)c1cccc(C(O)C2CNc3cnccc32)c1 + chlorine, ClCl: reverse of the chlorination of the aromatic ring | 27.7
CP(C)c1cccc(C(O)(Cl)C2CNc3cnccc32)c1 + hydrogen chloride, Cl = CP(C)c1cccc(C(O)C2CNc3cnccc32)c1 + chlorine, ClCl: reverse of the chlorination of a saturated carbon | 32.0
CP(C)c1cccc(C(O)C2CNc3c2ccnc3Cl)c1 + hydrogen chloride, Cl = CP(C)c1cccc(C(O)C2CNc3cnccc32)c1 + chlorine, ClCl: reverse of the chlorination of the aromatic ring | 33.4
Cc1cccc(P(C)C)c1 + OCC1CNc2cnccc21 = CP(C)c1cccc(C(O)C2CNc3cnccc32)c1 + methane, C: reverse of the exchange of groups with methane | -7.5
CP(C)c1cc(C(O)C2CNc3cnccc32)ccc1[N+](=O)[O-] + water, O = CP(C)c1cccc(C(O)C2CNc3cnccc32)c1 + nitric acid, O[N+](=O)[O-]: reverse of the nitration of the aromatic ring with nitric acid | 29.2
CC1CNc2cnccc21 + CP(C)c1cccc(CO)c1 = CP(C)c1cccc(C(O)C2CNc3cnccc32)c1 + methane, C: reverse of the exchange of groups with methane | -9.1
CP(C)c1ccc([N+](=O)[O-])c(CNc2ccccn2)c1 + water, O = CP(C)c1cccc(CNc2ccccn2)c1 + nitric acid, O[N+](=O)[O-]: reverse of the nitration of the aromatic ring with nitric acid | 31.0
CP(CCl)c1cccc(CNc2ccccn2)c1 + hydrogen chloride, Cl = CP(C)c1cccc(CNc2ccccn2)c1 + chlorine, ClCl: reverse of the chlorination of a saturated carbon | 26.4
CNc1ccccn1 + Cc1cccc(P(C)C)c1 = CP(C)c1cccc(CNc2ccccn2)c1 + methane, C: reverse of the exchange of groups with methane | -4.7
CP(C)c1cccc(C(Cl)Nc2ccccn2)c1 + hydrogen chloride, Cl = CP(C)c1cccc(CNc2ccccn2)c1 + chlorine, ClCl: reverse of the chlorination of a saturated carbon | 31.3
CP(C)c1cccc(CNc2ncccc2[N+](=O)[O-])c1 + water, O = CP(C)c1cccc(CNc2ccccn2)c1 + nitric acid, O[N+](=O)[O-]: reverse of the nitration of the aromatic ring with nitric acid | 30.9
CP(C)c1cccc(CNc2cc(Cl)ccn2)c1 + hydrogen chloride, Cl = CP(C)c1cccc(CNc2ccccn2)c1 + chlorine, ClCl: reverse of the chlorination of the aromatic ring | 29.5
CP(C)c1cccc(CNc2ncccc2Cl)c1 + hydrogen chloride, Cl = CP(C)c1cccc(CNc2ccccn2)c1 + chlorine, ClCl: reverse of the chlorination of the aromatic ring | 29.8
CP(C)c1cccc2c([N+](=O)[O-])nccc12 + water, O = CP(C)c1cccc2cnccc12 + nitric acid, O[N+](=O)[O-]: reverse of the nitration of the aromatic ring with nitric acid | 25.8
CP(CCl)c1cccc2cnccc12 + hydrogen chloride, Cl = CP(C)c1cccc2cnccc12 + chlorine, ClCl: reverse of the chlorination of a saturated carbon | 27.0
CP(C)c1ccc(Cl)c2cnccc12 + hydrogen chloride, Cl = CP(C)c1cccc2cnccc12 + chlorine, ClCl: reverse of the chlorination of the aromatic ring | 28.5
CP(C)c1c(Cl)ccc2cnccc12 + hydrogen chloride, Cl = CP(C)c1cccc2cnccc12 + chlorine, ClCl: reverse of the chlorination of the aromatic ring | 25.5
CP(C)c1cc([N+](=O)[O-])cc2cnccc12 + water, O = CP(C)c1cccc2cnccc12 + nitric acid, O[N+](=O)[O-]: reverse of the nitration of the aromatic ring with nitric acid | 30.2
CP(C)c1ccc([N+](=O)[O-])c2cocc12 + water, O = CP(C)c1cccc2cocc12 + nitric acid, O[N+](=O)[O-]: reverse of the nitration of the aromatic ring with nitric acid | 31.4
CP(C)c1cc(Cl)cc2cocc12 + hydrogen chloride, Cl = CP(C)c1cccc2cocc12 + chlorine, ClCl: reverse of the chlorination of the aromatic ring | 29.7
CP(C)c1ccc(Cl)c2cocc12 + hydrogen chloride, Cl = CP(C)c1cccc2cocc12 + chlorine, ClCl: reverse of the chlorination of the aromatic ring | 29.9
CP(C)c1cccc2c([N+](=O)[O-])occ12 + water, O = CP(C)c1cccc2cocc12 + nitric acid, O[N+](=O)[O-]: reverse of the nitration of the aromatic ring with nitric acid | 27.6
CP(CCl)c1cccc2cocc12 + hydrogen chloride, Cl = CP(C)c1cccc2cocc12 + chlorine, ClCl: reverse of the chlorination of a saturated carbon | 27.0
CP(CCl)c1ccccc1Cc1cn[nH]c1C#Cc1ccncc1 + hydrogen chloride, Cl = CP(C)c1ccccc1Cc1cn[nH]c1C#Cc1ccncc1 + chlorine, ClCl: reverse of the chlorination of a saturated carbon | 26.2
(4-pyridyl)acetylene, C#Cc1ccncc1 + Cc1[nH]ncc1Cc1ccccc1P(C)C = CP(C)c1ccccc1Cc1cn[nH]c1C#Cc1ccncc1 + methane, C: reverse of the exchange of groups with methane | -8.6
CP(C)c1cccc(Cl)c1Cc1cn[nH]c1C#Cc1ccncc1 + hydrogen chloride, Cl = CP(C)c1ccccc1Cc1cn[nH]c1C#Cc1ccncc1 + chlorine, ClCl: reverse of the chlorination of the aromatic ring | 29.7
CP(C)c1ccccc1Cc1c(Cl)n[nH]c1C#Cc1ccncc1 + hydrogen chloride, Cl = CP(C)c1ccccc1Cc1cn[nH]c1C#Cc1ccncc1 + chlorine, ClCl: reverse of the chlorination of the aromatic ring | 27.6
C#Cc1[nH]ncc1Cc1ccccc1P(C)C + Cc1ccncc1 = CP(C)c1ccccc1Cc1cn[nH]c1C#Cc1ccncc1 + methane, C: reverse of the exchange of groups with methane | -8.9
CP(C)c1ccc([N+](=O)[O-])cc1Cc1cn[nH]c1C#Cc1ccncc1 + water, O = CP(C)c1ccccc1Cc1cn[nH]c1C#Cc1ccncc1 + nitric acid, O[N+](=O)[O-]: reverse of the nitration of the aromatic ring with nitric acid | 32.1
CP(C)c1ccccc1Cc1cn[nH]c1C#Cc1ccnc([N+](=O)[O-])c1 + water, O = CP(C)c1ccccc1Cc1cn[nH]c1C#Cc1ccncc1 + nitric acid, O[N+](=O)[O-]: reverse of the nitration of the aromatic ring with nitric acid | 29.4
CP(C)c1ccccc1C(Cl)c1cn[nH]c1C#Cc1ccncc1 + hydrogen chloride, Cl = CP(C)c1ccccc1Cc1cn[nH]c1C#Cc1ccncc1 + chlorine, ClCl: reverse of the chlorination of a saturated carbon | 27.8